Calculated reaction thermochemistry (isolated molecules, 298.15 K, from a machine-learned potential, ±0.03 eV)

reaction: reaction enthalpy (eV); Gibbs energy of reaction (eV)
CNc1cccc(CO)c1 + O[N+](=O)[O-] -> CNc1cc(CO)ccc1[N+](=O)[O-] + O: -1.448; -1.379
CNc1cccc(CO)c1 + O[N+](=O)[O-] -> CNc1cccc(CO)c1[N+](=O)[O-] + O: -1.338; -1.230
CNc1cccc(CO)c1 + ClCl -> OCc1cccc(NCCl)c1 + Cl: -1.400; -1.373
CNc1cccc(CO)c1 + C -> CNc1cccc(C)c1 + CO: 0.218; 0.114